## Conformers of CC(C)OC(=O)CS(C)(=O)=O (calculated, isolated molecules, atoms numbered as in the SMILES, hydrogens last, ±0.4 kJ/mol)

| conformer | shape | ΔE (kJ/mol) |
| --- | --- | --- |
| 1 | C1-C2-O4-C5 -157°; C2-O4-C5-O6 5°; O4-C5-C7-S8 108°; C5-C7-S8-C9 71° | 0.00 |
| 2 | C1-C2-O4-C5 79°; C2-O4-C5-O6 5°; O4-C5-C7-S8 105°; C5-C7-S8-C9 71° | 0.00 |
| 3 | C1-C2-O4-C5 -83°; C2-O4-C5-O6 3°; O4-C5-C7-S8 107°; C5-C7-S8-C9 70° | 0.97 |
| 4 | C1-C2-O4-C5 -83°; C2-O4-C5-O6 3°; O4-C5-C7-S8 64°; C5-C7-S8-C9 -80° | 6.60 |